Computed deprotonation enthalpies (gas phase, 298.15 K, machine-learned potential, ±0.5 kcal/mol):

**CC(C)c1cnc(C(N)=O)cn1**

| ion formed | atom | deprotonation enthalpy (kcal/mol) |
| --- | --- | --- |
| CC(C)c1cnc(C([NH-])=O)cn1 | N | 357.5 |

**CC(C)c1cnc(CO)cn1**

| ion formed | atom | deprotonation enthalpy (kcal/mol) |
| --- | --- | --- |
| CC(C)c1cnc(C[O-])cn1 | O | 366.2 |

**CC(C)c1cnc(O)cn1**

| ion formed | atom | deprotonation enthalpy (kcal/mol) |
| --- | --- | --- |
| CC(C)c1cnc([O-])cn1 | O | 341.1 |

**CC(C)c1cnc(S)cn1**

| ion formed | atom | deprotonation enthalpy (kcal/mol) |
| --- | --- | --- |
| CC(C)c1cnc([S-])cn1 | S | 333.7 |

**CCc1cnc(C(=O)O)cn1**

| ion formed | atom | deprotonation enthalpy (kcal/mol) |
| --- | --- | --- |
| CCc1cnc(C(=O)[O-])cn1 | O | 339.6 |